## Effects of one substituent, calculated (isolated molecules, 298.15 K, ±2 kJ/mol)

### Bond dissociation enthalpy

substituent,molecule,product,bond dissociation enthalpy (kJ/mol)
methylsulfonyl,COCC(N)(C#N)CS(C)(=O)=O,COC[C](N)C#N + [CH2]S(C)(=O)=O,317.6
H,COCC(C)(N)C#N,COC[C](N)C#N + [CH3],313.2
4-aminophenyl,COCC(N)(C#N)Cc1ccc(N)cc1,COC[C](N)C#N + [CH2]c1ccc(N)cc1,262.6
fluoro,COCC(N)(C#N)CF,COC[C](N)C#N + [CH2]F,309.4
ethynyl,C#CCC(N)(C#N)COC,C#C[CH2] + COC[C](N)C#N,260.4
4-methylphenyl,COCC(N)(C#N)Cc1ccc(C)cc1,COC[C](N)C#N + [CH2]c1ccc(C)cc1,264.2
methylthio,COCC(N)(C#N)CSC,COC[C](N)C#N + [CH2]SC,274.1

substituent,molecule,product,bond dissociation enthalpy (kJ/mol)
carboxymethyl,O=C(O)CC1CN1,O=C(O)CC1[CH]N1 + [H],439.2
benzyl,c1ccc(CC2CN2)cc1,[CH]1NC1Cc1ccccc1 + [H],438.6
2-oxopropyl,CC(=O)CC1CN1,CC(=O)CC1[CH]N1 + [H],436.8
2-furyl,c1coc(C2CN2)c1,[CH]1NC1c1ccco1 + [H],436.6
isopropenyl,C=C(C)C1CN1,C=C(C)C1[CH]N1 + [H],439.3
amino,NC1CN1,NC1[CH]N1 + [H],433.1
4-aminophenyl,Nc1ccc(C2CN2)cc1,Nc1ccc(C2[CH]N2)cc1 + [H],435.7
propynyl,CC#CC1CN1,CC#CC1[CH]N1 + [H],437.7

### Proton affinity

substituent,molecule,product,proton affinity (kJ/mol)
carboxy,O=C(O)c1cccc(F)n1,O=C(O)c1cccc(F)[nH+]1,874.0
methylthio,CSc1cccc(F)n1,CSc1cccc(F)[nH+]1,893.9
chloro,Fc1cccc(Cl)n1,Fc1cccc(Cl)[nH+]1,859.2
phenyl,Fc1cccc(-c2ccccc2)n1,Fc1cccc(-c2ccccc2)[nH+]1,912.9
acetoxy,CC(=O)Oc1cccc(F)n1,CC(=O)Oc1cccc(F)[nH+]1,899.5
fluoro,Fc1cccc(F)n1,Fc1cccc(F)[nH+]1,839.5
vinyl,C=Cc1cccc(F)n1,C=Cc1cccc(F)[nH+]1,896.5
tert-butyl,CC(C)(C)c1cccc(F)n1,CC(C)(C)c1cccc(F)[nH+]1,914.8